Enthalpies of isomers (computed, isolated molecules, 298.15 K)

C7H12N2O (±0.5 kcal/mol)

isomer               relative enthalpy (kcal/mol)
C=CCC/N=C/NC(C)=O    0.7
CC(=O)N/C=N/CC1CC1   7.0
NC(=O)/C=N/CC1CCC1   7.4
C=CC/C=N/CNC(C)=O    7.0
C=C(C)/C=N/CNC(C)=O  0.0

C6H11ClO2S (±0.2 kcal/mol)

isomer                         relative enthalpy (kcal/mol)
CS(=O)(=O)[C@@H]1CC[C@H]1CCl   0.0
CS(=O)(=O)[C@@H]1CC[C@@H]1CCl  2.2

C7H12O2 (±0.4 kcal/mol)

isomer                              relative enthalpy (kcal/mol)
carboxycyclohexane, O=C(O)C1CCCCC1  0.0
O=C[C@H]1CC[C@H](O)CC1              23.1
O[C@@H]1CC[C@H]([C@H]2CO2)C1        49.5
C[C@@H]1CC[C@@H](C(=O)O)C1          3.5

C8H11F3O3S (±0.2 kcal/mol)

isomer                                    relative enthalpy (kcal/mol)
CS(=O)(=O)[C@@H]1C[C@@H](C(F)(F)F)CCC1=O  0.0
CS(=O)(=O)[C@@H]1C[C@H](C(F)(F)F)CCC1=O   3.0

C8H13NO2S (±0.2 kcal/mol)

isomer                        relative enthalpy (kcal/mol)
CC(=O)[C@@]12CCN[C@H]1COCS2   5.4
CC(=O)[C@@]12CCN[C@@H]1COCS2  0.0

C7H13NO4 (±0.5 kcal/mol)

isomer                               relative enthalpy (kcal/mol)
CC(C)(C)CC(=O)[C@@H](O)[N+](=O)[O-]  87.8
CC(=O)CC[C@@H](O)[C@H](O)C(N)=O      10.4
COCCN(C)C(=O)CC(=O)O                 23.7
CC(C)COC(=O)NCC(=O)O                 0.0

C4H12N4 (±0.18 kcal/mol)

isomer                   relative enthalpy (kcal/mol)
C[C@@]1(N)C[C@@H](NN)N1  1.2
C[C@@]1(N)C[C@H](NN)N1   0.0

C10H11BrN2S (±0.2 kcal/mol)

isomer                       relative enthalpy (kcal/mol)
Brc1ccncc1/N=C\[C@@H]1CCCS1  1.9
Brc1ccncc1/N=C/[C@@H]1CCCS1  0.0